A distorted molecule, computed positions (Å) and forces (eV/Å, ±0.009). Atoms in the order of the SMILES, hydrogens last

## Clc1ccc(C/C=C/c2ccccc2)cc1

Energy above the relaxed shape: 11.149 eV

atom	x (Å)	y (Å)	z (Å)	Fx (eV/Å)	Fy (eV/Å)	Fz (eV/Å)
Cl1	1.315	-4.648	-3.021	1.524	-1.868	0.039
C2	0.406	-3.660	-2.015	0.611	0.981	-3.732
C3	-0.113	-2.643	-2.749	-3.663	3.232	-4.058
C4	-1.096	-1.789	-2.173	3.522	2.222	-4.151
C5	-1.288	-1.937	-0.850	-7.870	9.886	-0.772
C6	-2.337	-0.757	-0.262	10.740	-4.264	12.648
C7	-1.398	0.423	0.424	-14.493	-0.900	-0.002
C8	-0.202	0.529	0.432	9.678	2.077	-1.373
C9	0.469	1.805	0.806	-1.536	1.872	3.304
C10	-0.049	2.743	1.771	-2.433	-3.554	-0.266
C11	0.776	3.813	2.297	-25.926	-4.372	9.625
C12	1.804	3.974	1.915	28.492	4.623	-9.992
C13	2.561	3.059	0.890	-7.112	1.351	2.986
C14	1.756	2.103	0.387	2.737	-4.610	-2.989
C15	-1.036	-2.927	-0.156	7.056	-8.084	3.322
C16	0.072	-3.722	-0.769	-1.789	-4.650	6.773
H17	-0.060	-2.591	-3.940	0.507	-0.132	2.870
H18	-1.279	-0.729	-2.722	-0.135	-2.872	1.269
H19	-2.966	-0.597	-0.872	-8.191	3.123	-8.271
H20	-2.943	-1.195	0.794	1.640	0.913	-3.125
H21	-2.044	1.215	0.991	0.981	-1.467	-1.257
H22	0.315	-0.166	-0.201	1.016	-0.254	0.078
H23	-1.156	2.407	2.253	3.254	1.443	-1.130
H24	0.207	4.296	3.166	1.271	0.004	-1.390
H25	2.579	4.820	2.215	-1.939	-1.621	-0.110
H26	3.493	3.263	0.667	4.376	0.806	-1.183
H27	2.168	1.133	-0.342	-0.621	3.152	1.800
H28	-1.047	-3.124	0.899	-1.021	0.401	0.268
H29	0.426	-4.714	-0.177	-0.680	2.563	-1.182